Bond lengths and angles, calculated (gas phase, atoms numbered as in the SMILES, hydrogens last)

CC[SiH2]S(C)(=O)=O

bond,length (Å)
C1-C2,1.532
C2-Si3,1.856
Si3-S4,2.211
S4-C5,1.773
S4=O6,1.446
S4=O7,1.446

angle,value (degrees)
C1-C2-Si3,114.3
C2-Si3-S4,104.8
Si3-S4-C5,107.6
Si3-S4-O6,108.5
Si3-S4-O7,106.7
C5-S4-O6,107.2
C5-S4-O7,107.3
O6-S4-O7,119.2

O=C(N[C@H]1CCO[C@H]2NCOC[C@@H]12)c1ccco1

bond,length (Å)
O1=C2,1.221
C2-N3,1.355
N3-C4,1.451
C4-C5,1.520
C5-C6,1.519
C6-O7,1.415
O7-C8,1.415
C8-N9,1.446
N9-C10,1.440
C10-O11,1.419
O11-C12,1.417
C12-C13,1.525
C2-C14,1.474
C14:C15,1.357
C15:C16,1.428
C16:C17,1.356
C17:O18,1.358
C13-C4,1.533
O18:C14,1.366
C13-C8,1.536

angle,value (degrees)
O1-C2-N3,123.7
O1-C2-C14,121.2
N3-C2-C14,115.1
C2-N3-C4,121.4
N3-C4-C5,110.3
N3-C4-C13,112.5
C5-C4-C13,111.3
C4-C5-C6,109.3
C5-C6-O7,111.7
C6-O7-C8,111.9
O7-C8-N9,106.2
O7-C8-C13,110.8
N9-C8-C13,112.5
C8-N9-C10,112.4

O=C(N[C@H]1CCO[C@@H]2NCOC[C@H]21)c1ccco1

bond,length (Å)
O1=C2,1.221
C2-N3,1.355
N3-C4,1.455
C4-C5,1.527
C5-C6,1.523
C6-O7,1.417
O7-C8,1.408
C8-N9,1.444
N9-C10,1.441
C10-O11,1.418
O11-C12,1.419
C12-C13,1.523
C2-C14,1.474
C14:C15,1.357
C15:C16,1.428
C16:C17,1.356
C17:O18,1.358
C13-C4,1.531
O18:C14,1.366
C13-C8,1.525

angle,value (degrees)
O1-C2-N3,124.0
O1-C2-C14,121.1
N3-C2-C14,114.9
C2-N3-C4,121.8
N3-C4-C5,110.1
N3-C4-C13,112.7
C5-C4-C13,108.0
C4-C5-C6,111.3
C5-C6-O7,112.0
C6-O7-C8,111.1
O7-C8-N9,107.7
O7-C8-C13,111.1
N9-C8-C13,112.2
C8-N9-C10,109.9

NNc1nncc(S(N)(=O)=O)n1

bond,length (Å)
N1-N2,1.399
N2-C3,1.353
C3:N4,1.357
N4:N5,1.308
N5:C6,1.343
C6:C7,1.382
C7-S8,1.784
S8-N9,1.628
S8=O10,1.423
S8=O11,1.425
C7:N12,1.322
N12:C3,1.335

angle,value (degrees)
N1-N2-C3,122.6
N2-C3-N4,115.1
N2-C3-N12,118.8
N4-C3-N12,126.1
C3-N4-N5,118.3
N4-N5-C6,119.4
N5-C6-C7,119.6
C6-C7-S8,120.6
C6-C7-N12,122.9
S8-C7-N12,116.4
C7-S8-N9,102.5
C7-S8-O10,106.9
C7-S8-O11,106.3
N9-S8-O10,108.7

C=C[C@H](Cc1ccccc1)N/C=C/COC

bond,length (Å)
C1=C2,1.331
C2-C3,1.499
C3-C4,1.549
C4-C5,1.502
C5:C6,1.396
C6:C7,1.391
C7:C8,1.391
C8:C9,1.391
C9:C10,1.391
C3-N11,1.451
N11-C12,1.379
C12=C13,1.343
C13-C14,1.493
C14-O15,1.422
O15-C16,1.409
C10:C5,1.397

angle,value (degrees)
C1-C2-C3,124.0
C2-C3-C4,111.6
C2-C3-N11,108.6
C4-C3-N11,113.1
C3-C4-C5,113.0
C4-C5-C6,121.1
C4-C5-C10,120.4
C6-C5-C10,118.5
C5-C6-C7,120.9
C6-C7-C8,120.1
C7-C8-C9,119.6
C8-C9-C10,120.1
C9-C10-C5,120.8
C3-N11-C12,121.6

O=C(O[C@H]1CC[C@@H]2COCC[C@@H]21)c1ccccc1

bond,length (Å)
O1=C2,1.208
C2-O3,1.342
O3-C4,1.447
C4-C5,1.530
C5-C6,1.545
C6-C7,1.537
C7-C8,1.519
C8-O9,1.416
O9-C10,1.417
C10-C11,1.518
C11-C12,1.528
C2-C13,1.488
C13:C14,1.394
C14:C15,1.389
C15:C16,1.391
C16:C17,1.392
C17:C18,1.388
C12-C4,1.522
C18:C13,1.394
C12-C7,1.535

angle,value (degrees)
O1-C2-O3,123.8
O1-C2-C13,124.0
O3-C2-C13,112.2
C2-O3-C4,115.7
O3-C4-C5,106.5
O3-C4-C12,109.8
C5-C4-C12,105.0
C4-C5-C6,106.2
C5-C6-C7,105.7
C6-C7-C8,114.5
C6-C7-C12,103.8
C8-C7-C12,112.2
C7-C8-O9,112.2
C8-O9-C10,110.9